# Enthalpies of homolysis of NNc1cc(C(=O)Nc2cccc(F)c2)ccn1 (computed, isolated molecules, 298.15 K, ±0.7 kcal/mol)

bond: radicals formed; enthalpy of homolysis (kcal/mol)
N-N: [NH2] + [NH]c1cc(C(=O)Nc2cccc(F)c2)ccn1; 59.5
N-H: N[N]c1cc(C(=O)Nc2cccc(F)c2)ccn1 + [H]; 74.7
N-H: [NH]Nc1cc(C(=O)Nc2cccc(F)c2)ccn1 + [H]; 80.5
C-N: NNc1cc([C]=O)ccn1 + [NH]c1cccc(F)c1; 84.7
C-N: [NH]N + O=C(Nc1cccc(F)c1)c1c[c]ncc1; 86.2
N-H: NNc1cc(C(=O)[N]c2cccc(F)c2)ccn1 + [H]; 96.3
C-C: NNc1c[c]ccn1 + O=[C]Nc1cccc(F)c1; 100.0
C-H: NNc1cc(C(=O)Nc2cccc(F)c2)c[c]n1 + [H]; 107.8
C-N: [NH]C(=O)c1ccnc(NN)c1 + Fc1c[c]ccc1; 109.6
C-H: NNc1[c]c(C(=O)Nc2cccc(F)c2)ccn1 + [H]; 111.4
C-H: NNc1cc(C(=O)Nc2cccc(F)c2)[c]cn1 + [H]; 112.4
C-H: NNc1cc(C(=O)Nc2c[c]cc(F)c2)ccn1 + [H]; 113.3
C-H: NNc1cc(C(=O)Nc2[c]ccc(F)c2)ccn1 + [H]; 114.0
C-H: NNc1cc(C(=O)Nc2[c]c(F)ccc2)ccn1 + [H]; 115.7
C-H: NNc1cc(C(=O)Nc2cc[c]c(F)c2)ccn1 + [H]; 116.0
C-F: NNc1cc(C(=O)Nc2c[c]ccc2)ccn1 + [F]; 126.5